# Calculated proton affinities (isolated molecules, 298.15 K, ±2 kJ/mol)

## OCCCc1cccc(-c2ccccc2)c1

| ion formed | atom | proton affinity (kJ/mol) |
| --- | --- | --- |
| [OH2+]CCCc1cccc(-c2ccccc2)c1 | O | 844.9 |

## OCCc1cccc(Cl)c1

| ion formed | atom | proton affinity (kJ/mol) |
| --- | --- | --- |
| [OH2+]CCc1cccc(Cl)c1 | O | 799.8 |

## OCc1cccc(CCBr)c1

| ion formed | atom | proton affinity (kJ/mol) |
| --- | --- | --- |
| [OH2+]Cc1cccc(CCBr)c1 | O | 818.6 |

## OCc1cccc(CCC(F)(F)F)c1

| ion formed | atom | proton affinity (kJ/mol) |
| --- | --- | --- |
| [OH2+]Cc1cccc(CCC(F)(F)F)c1 | O | 813.1 |

## OCc1cccc(CCC2CC2)c1

| ion formed | atom | proton affinity (kJ/mol) |
| --- | --- | --- |
| [OH2+]Cc1cccc(CCC2CC2)c1 | O | 818.4 |

## OCc1cccc(CCCl)c1

| ion formed | atom | proton affinity (kJ/mol) |
| --- | --- | --- |
| [OH2+]Cc1cccc(CCCl)c1 | O | 813.8 |

## OCc1cccc(CCF)c1

| ion formed | atom | proton affinity (kJ/mol) |
| --- | --- | --- |
| [OH2+]Cc1cccc(CCF)c1 | O | 811.1 |